**Conformers (calculated, isolated molecules, atoms numbered as in the SMILES, hydrogens last, ±0.1 kcal/mol)**

**CN(C)[C@@H](c1cocn1)[C@H]1Cc2nnsc2C1**

conformer	shape	energy above the lowest (kcal/mol)
1	C1-N2-C4-C5 70°; N2-C4-C5-C6 -94°; N2-C4-C10-C11 53°	0.00
2	C1-N2-C4-C5 -170°; N2-C4-C5-C6 34°; N2-C4-C10-C11 -177°	0.62
3	C1-N2-C4-C5 -63°; N2-C4-C5-C6 83°; N2-C4-C10-C11 51°	1.12
4	C1-N2-C4-C5 62°; N2-C4-C5-C6 84°; N2-C4-C10-C11 50°	1.52
5	C1-N2-C4-C5 156°; N2-C4-C5-C6 -18°; N2-C4-C10-C11 155°	2.42

**NC(=O)[C@@H]1CCC[C@@H]2[C@@H](CC[C@@H]3CCOC[C@H]32)C1**

conformer	shape	energy above the lowest (kcal/mol)
1	H19-N1-C2-O3 -175°; N1-C2-C4-C5 -102°; C7 on C8 equatorial; C18 on C9 axial; C13 on C12 equatorial; C16 on C17 equatorial; C11 on C12 equatorial; C8 on C17 equatorial	0.00
2	H19-N1-C2-O3 6°; N1-C2-C4-C5 30°; C7 on C8 equatorial; C18 on C9 axial; C13 on C12 equatorial; C16 on C17 equatorial; C11 on C12 equatorial; C8 on C17 equatorial	1.21
3	H19-N1-C2-O3 6°; N1-C2-C4-C5 -138°	2.63
4	H19-N1-C2-O3 -173°; N1-C2-C4-C5 -81°	2.90

**NC(=O)[C@@H]1CCC[C@@H]2[C@H](CC[C@H]3CCOC[C@@H]32)C1**

conformer	shape	energy above the lowest (kcal/mol)
1	H19-N1-C2-O3 1°; N1-C2-C4-C5 -112°	0.00
2	H19-N1-C2-O3 4°; N1-C2-C4-C5 29°	0.81
3	H19-N1-C2-O3 173°; N1-C2-C4-C5 -65°	1.17
4	H19-N1-C2-O3 175°; N1-C2-C4-C5 -97°	1.25

**NC(=O)[C@@H]1CCC[C@@H]2[C@H](CC[C@H]3CCOC[C@H]32)C1**

conformer	shape	energy above the lowest (kcal/mol)
1	H19-N1-C2-O3 4°; N1-C2-C4-C5 -124°	0.00
2	H19-N1-C2-O3 -171°; N1-C2-C4-C5 100°	0.86
3	H19-N1-C2-O3 178°; N1-C2-C4-C5 -150°	1.51
4	H19-N1-C2-O3 -179°; N1-C2-C4-C5 -124°	1.60

**CC(=O)O[C@@H](O)/C=C/C(=O)B(O)O**

conformer	shape	energy above the lowest (kcal/mol)
1	C1-C2-O4-C5 178°; C2-O4-C5-O6 66°; O4-C5-O6-H18 -72°; O4-C5-C7-C8 -132°; C7-C8-C9-O10 -179°; hydrogen bond O6-H···O3 2.15 Å; hydrogen bond O12-H···O10 2.15 Å	0.00
2	C1-C2-O4-C5 178°; C2-O4-C5-O6 67°; O4-C5-O6-H18 -71°; O4-C5-C7-C8 9°; C7-C8-C9-O10 179°; hydrogen bond O6-H···O3 2.16 Å; hydrogen bond O12-H···O10 2.16 Å	0.42
3	C1-C2-O4-C5 180°; C2-O4-C5-O6 151°; O4-C5-O6-H18 68°; O4-C5-C7-C8 114°; C7-C8-C9-O10 2°; hydrogen bond O13-H···O10 2.27 Å	4.79
4	C1-C2-O4-C5 177°; C2-O4-C5-O6 66°; O4-C5-O6-H18 -71°; O4-C5-C7-C8 114°; C7-C8-C9-O10 2°; hydrogen bond O6-H···O3 2.14 Å	9.50

**CN(c1ccccc1)[C@@H]1CCC[C@@]2(CO)C[C@@H]3CCO[C@@]312**

conformer	shape	energy above the lowest (kcal/mol)
1	C1-N2-C3-C4 -52°; C1-N2-C9-C10 -57°; C12-C13-C14-O15 -164°; C13-C14-O15-H39 61°	0.00
2	C1-N2-C3-C4 -108°; C1-N2-C9-C10 -178°; C12-C13-C14-O15 -172°; C13-C14-O15-H39 67°	0.47
3	C1-N2-C3-C4 -69°; C1-N2-C9-C10 172°; C12-C13-C14-O15 72°; C13-C14-O15-H39 67°	3.83